Effects of one substituent (computed, isolated molecules, 298.15 K, from a machine-learned potential, ±2 kJ/mol)

Bond dissociation enthalpy:

substituent,molecule,product,bond dissociation enthalpy (kJ/mol)
trimethylsilyl,C[Si](C)(C)CC(=O)CCC(=O)O,[CH2][Si](C)(C)C + O=[C]CCC(=O)O,367.5
carboxymethyl,O=C(O)CCC(=O)CCC(=O)O,[CH2]CC(=O)O + O=[C]CCC(=O)O,365.9
oxiranyl,O=C(O)CCC(=O)CC1CO1,O=[C]CCC(=O)O + [CH2]C1CO1,346.4
H,CC(=O)CCC(=O)O,[CH3] + O=[C]CCC(=O)O,360.2
benzyl,O=C(O)CCC(=O)CCc1ccccc1,O=[C]CCC(=O)O + [CH2]Cc1ccccc1,359.1
bromo,O=C(O)CCC(=O)CBr,O=[C]CCC(=O)O + [CH2]Br,348.4
hydroxy,O=C(O)CCC(=O)CO,O=[C]CCC(=O)O + [CH2]O,351.3

substituent,molecule,product,bond dissociation enthalpy (kJ/mol)
carboxy,N#Cc1cccc(NCC(=O)O)c1,N#Cc1c[c]ccc1 + [NH]CC(=O)O,426.1
nitro,N#Cc1cccc(NC[N+](=O)[O-])c1,N#Cc1c[c]ccc1 + [NH]C[N+](=O)[O-],425.9
tert-butyl,CC(C)(C)CNc1cccc(C#N)c1,CC(C)(C)C[NH] + N#Cc1c[c]ccc1,423.0
H,CNc1cccc(C#N)c1,C[NH] + N#Cc1c[c]ccc1,427.1
cyclopropyl,N#Cc1cccc(NCC2CC2)c1,N#Cc1c[c]ccc1 + [NH]CC1CC1,429.1
methyl,CCNc1cccc(C#N)c1,CC[NH] + N#Cc1c[c]ccc1,427.2
ethynyl,C#CCNc1cccc(C#N)c1,C#CC[NH] + N#Cc1c[c]ccc1,427.2
mercapto,N#Cc1cccc(NCS)c1,N#Cc1c[c]ccc1 + [NH]CS,425.7
bromo,N#Cc1cccc(NCBr)c1,N#Cc1c[c]ccc1 + [NH]CBr,435.4
isopropyl,CC(C)CNc1cccc(C#N)c1,CC(C)C[NH] + N#Cc1c[c]ccc1,426.5
methylthio,CSCNc1cccc(C#N)c1,CSC[NH] + N#Cc1c[c]ccc1,424.6
phenyl,N#Cc1cccc(NCc2ccccc2)c1,N#Cc1c[c]ccc1 + [NH]Cc1ccccc1,429.6
methylsulfonyl,CS(=O)(=O)CNc1cccc(C#N)c1,CS(=O)(=O)C[NH] + N#Cc1c[c]ccc1,426.2
chloro,N#Cc1cccc(NCCl)c1,N#Cc1c[c]ccc1 + [NH]CCl,432.2
benzyl,N#Cc1cccc(NCCc2ccccc2)c1,N#Cc1c[c]ccc1 + [NH]CCc1ccccc1,432.3
cyano,N#CCNc1cccc(C#N)c1,N#CC[NH] + N#Cc1c[c]ccc1,425.5
trifluoromethyl,N#Cc1cccc(NCC(F)(F)F)c1,N#Cc1c[c]ccc1 + [NH]CC(F)(F)F,424.4
acetoxy,CC(=O)OCNc1cccc(C#N)c1,CC(=O)OC[NH] + N#Cc1c[c]ccc1,441.0
methoxy,COCNc1cccc(C#N)c1,COC[NH] + N#Cc1c[c]ccc1,431.1
carbamoyl,N#Cc1cccc(NCC(N)=O)c1,N#Cc1c[c]ccc1 + [NH]CC(N)=O,421.8

Deprotonation enthalpy:

substituent,molecule,product,deprotonation enthalpy (kJ/mol)
cyano,CC(C)CC#N,CC(C)[CH-]C#N,1566.2
formyl,CC(C)CC=O,CC(C)[CH-]C=O,1522.1
carbamoyl,CC(C)CC(N)=O,CC(C)[CH-]C(N)=O,1566.7
methoxycarbonyl,COC(=O)CC(C)C,COC(=O)[CH-]C(C)C,1554.7
acetyl,CC(=O)CC(C)C,CC(=O)[CH-]C(C)C,1532.1
nitro,CC(C)C[N+](=O)[O-],CC(C)[CH-][N+](=O)[O-],1490.4
methylsulfonyl,CC(C)CS(C)(=O)=O,CC(C)[CH-]S(C)(=O)=O,1539.2
carboxy,CC(C)CC(=O)O,CC(C)[CH-]C(=O)O,1542.9